**Enthalpies of isomers, computed (isolated molecules, 298.15 K)**

C9H12F3N3OS (±0.3 kcal/mol)

isomer	enthalpy above the lowest of these (kcal/mol)
FC(F)(F)O[C@H]1CCN[C@@H](Sc2ccn[nH]2)C1	0.6
FC(F)(F)O[C@H]1CCN[C@H](Sc2ccn[nH]2)C1	0.0

C8H8N2 (±0.5 kcal/mol)

isomer	enthalpy above the lowest of these (kcal/mol)
C#CCC(N)(C#N)CC#C	79.5
C#Cc1ccc(CN)cn1	38.3
N#CC[C@H]1CCC=C1C#N	11.3
CCc1ccnc(C#N)c1	0.0

C6H8O2S (±0.19 kcal/mol)

isomer	enthalpy above the lowest of these (kcal/mol)
O=C(O)/C=C(/S)C1CC1	2.6
O=C(O)/C=C(\S)C1CC1	0.0

C12H15N5S (±0.3 kcal/mol)

isomer	enthalpy above the lowest of these (kcal/mol)
C[C@H]([C@H]1CCS1)[C@](N)(C#N)/C=N\c1cnccn1	6.4
C[C@H]([C@H]1CCS1)[C@@](N)(C#N)/C=N/c1cnccn1	1.0
C[C@H]([C@@H]1CCS1)[C@](N)(C#N)/C=N/c1cnccn1	0.4
C[C@H]([C@H]1CCS1)[C@](N)(C#N)/C=N/c1cnccn1	0.0

C10H12OS (±0.2 kcal/mol)

isomer	enthalpy above the lowest of these (kcal/mol)
C=CCCO/C=C\c1cccs1	0.2
C=CCCO/C=C/c1cccs1	0.0

C7H6FNO (±0.5 kcal/mol)

isomer	enthalpy above the lowest of these (kcal/mol)
C=C/C=C(\F)C(=O)CC#N	35.0
Fc1ncccc1[C@H]1CO1	28.6
N#CCc1ccc(CF)o1	23.0
CC(=O)c1ncccc1F	7.7
CC(=O)c1cccnc1F	0.0